Bond strengths, computed (gas phase, 298.15 K, some bonds left out, from a machine-learned potential, ±0.02 eV)

Cc1ccc(CC(=O)Br)cc1:

bond	radicals formed	bond dissociation enthalpy (eV)
C-Br	Cc1ccc(C[C]=O)cc1 + bromine atom, [Br]	3.019
C-H	Cc1ccc([CH]C(=O)Br)cc1 + hydrogen atom, [H]	3.583
C-H	[CH2]c1ccc(CC(=O)Br)cc1 + hydrogen atom, [H]	3.884
C-C	Cc1cc[c]cc1 + [CH2]C(=O)Br	4.267
C-C	methyl radical, [CH3] + O=C(Br)Cc1cc[c]cc1	4.499
C-H	Cc1[c]cc(CC(=O)Br)cc1 + hydrogen atom, [H]	4.891
C-H	Cc1c[c]c(CC(=O)Br)cc1 + hydrogen atom, [H]	4.903

N#CCC(=O)Br:

bond	radicals formed	bond dissociation enthalpy (eV)
C-Br	N#CC[C]=O + bromine atom, [Br]	2.953
C-H	N#C[CH]C(=O)Br + hydrogen atom, [H]	3.932
C-C	[C]#N + [CH2]C(=O)Br	4.773

N#Cc1ccc(CC(=O)Br)cc1:

bond	radicals formed	bond dissociation enthalpy (eV)
C-Br	N#Cc1ccc(C[C]=O)cc1 + bromine atom, [Br]	2.993
C-H	N#Cc1ccc([CH]C(=O)Br)cc1 + hydrogen atom, [H]	3.637
C-C	N#Cc1cc[c]cc1 + [CH2]C(=O)Br	4.230
C-H	N#Cc1c[c]c(CC(=O)Br)cc1 + hydrogen atom, [H]	4.932
C-H	N#Cc1[c]cc(CC(=O)Br)cc1 + hydrogen atom, [H]	4.980
C-C	[C]#N + O=C(Br)Cc1cc[c]cc1	5.778

Nc1ccc(CC(=O)Br)cc1:

bond	radicals formed	bond dissociation enthalpy (eV)
C-Br	Nc1ccc(C[C]=O)cc1 + bromine atom, [Br]	3.029
C-H	Nc1ccc([CH]C(=O)Br)cc1 + hydrogen atom, [H]	3.479
N-H	[NH]c1ccc(CC(=O)Br)cc1 + hydrogen atom, [H]	3.972
C-C	Nc1cc[c]cc1 + [CH2]C(=O)Br	4.310
C-N	amino radical, [NH2] + O=C(Br)Cc1cc[c]cc1	4.549
C-H	Nc1c[c]c(CC(=O)Br)cc1 + hydrogen atom, [H]	4.904
C-H	Nc1[c]cc(CC(=O)Br)cc1 + hydrogen atom, [H]	4.920

O=C(Br)CBr:

bond	radicals formed	bond dissociation enthalpy (eV)
C-Br	[CH2]C(=O)Br + bromine atom, [Br]	2.641
C-Br	O=[C]CBr + bromine atom, [Br]	2.855
C-H	O=C(Br)[CH]Br + hydrogen atom, [H]	3.927

O=C(Br)CC(F)(F)F:

bond	radicals formed	bond dissociation enthalpy (eV)
C-Br	O=[C]CC(F)(F)F + bromine atom, [Br]	2.941
C-C	[CH2]C(=O)Br + F[C](F)F	3.947
C-H	O=C(Br)[CH]C(F)(F)F + hydrogen atom, [H]	4.322
C-F	O=C(Br)C[C](F)F + fluorine atom, [F]	5.485

O=C(Br)CCCO:

bond	radicals formed	bond dissociation enthalpy (eV)
C-Br	O=[C]CCCO + bromine atom, [Br]	3.035
C-C	[CH2]C(=O)Br + [CH2]CO	3.763
C-C	[CH2]CC(=O)Br + [CH2]O	3.804
C-H	O=C(Br)[CH]CCO + hydrogen atom, [H]	4.056
C-H	O=C(Br)CC[CH]O + hydrogen atom, [H]	4.098
C-O	[CH2]CCC(=O)Br + hydroxyl radical, [OH]	4.120
C-H	O=C(Br)C[CH]CO + hydrogen atom, [H]	4.339
O-H	[O]CCCC(=O)Br + hydrogen atom, [H]	4.566

O=C(Br)CCF:

bond	radicals formed	bond dissociation enthalpy (eV)
C-Br	O=[C]CCF + bromine atom, [Br]	3.000
C-C	[CH2]C(=O)Br + [CH2]F	3.737
C-H	O=C(Br)[CH]CF + hydrogen atom, [H]	4.105
C-H	O=C(Br)C[CH]F + hydrogen atom, [H]	4.326
C-F	[CH2]CC(=O)Br + fluorine atom, [F]	4.827